Calculated positions (Å), displacements from the relaxed shape (Å), forces (eV/Å, ±0.009) and work on the way back, half of force times distance (eV), distorted molecules. Atoms in the order of the SMILES, hydrogens last

O=[N+]([O-])N1CCC(CO)CC1:

{"atoms": ["O", "N", "O", "N", "C", "C", "C", "C", "O", "C", "C", "H", "H", "H", "H", "H", "H", "H", "H", "H", "H", "H", "H"],
 "positions": [[1.031, -0.67, 3.003], [0.342, 0.253, 2.614], [-0.699, 0.603, 3.124], [0.799, 0.948, 1.517], [-0.236, 1.621, 0.735], [-0.98, 0.642, -0.137], [-0.09, -0.18, -0.995], [-0.868, -1.201, -1.814], [-1.777, -0.508, -2.633], [1.013, -0.857, -0.197], [1.77, 0.215, 0.666], [-0.86, 2.157, 1.409], [0.324, 2.359, 0.126], [-1.718, 1.168, -0.704], [-1.575, -0.032, 0.563], [0.412, 0.499, -1.757], [-0.15, -1.803, -2.383], [-1.409, -1.898, -1.123], [-2.307, -1.184, -3.083], [1.757, -1.323, -0.829], [0.563, -1.57, 0.459], [2.501, -0.252, 1.298], [2.21, 0.929, 0.031]],
 "displacements": [[0.002, -0.005, -0.034], [0.006, 0.006, 0.0], [0.013, -0.025, 0.013], [-0.012, -0.003, 0.003], [-0.004, -0.012, -0.007], [0.035, -0.006, -0.023], [-0.008, -0.013, 0.014], [-0.019, 0.004, -0.014], [-0.011, 0.02, 0.015], [0.0, -0.026, -0.019], [0.025, 0.02, -0.013], [0.008, -0.023, -0.018], [0.025, 0.008, 0.01], [0.026, -0.015, 0.016], [-0.004, -0.005, 0.019], [0.024, -0.014, -0.028], [0.002, 0.006, 0.006], [-0.032, -0.028, -0.014], [-0.015, -0.004, 0.029], [0.024, 0.013, -0.004], [-0.015, 0.021, -0.019], [0.009, 0.009, -0.019], [-0.024, -0.01, -0.019]],
 "forces": [[0.464, -0.438, 0.329], [0.201, -0.377, -0.49], [-0.608, 0.476, 0.209], [0.623, 0.1, -0.504], [1.154, 0.314, -0.486], [-1.279, -0.635, 1.832], [1.117, 0.144, -1.863], [0.142, -0.44, 1.027], [-0.472, -0.559, -0.552], [0.548, 1.621, 0.465], [-1.911, -1.507, 0.598], [-0.569, 0.337, 0.381], [-0.35, -0.332, 0.218], [-0.407, 0.306, -0.543], [0.65, 0.58, -0.748], [-0.524, -0.563, 0.735], [-0.128, 0.06, -0.155], [0.341, 0.458, -0.378], [0.195, 0.561, 0.145], [-0.007, -0.33, -0.242], [-0.073, -0.719, 0.526], [0.304, -0.034, 0.18], [0.587, 0.978, -0.683]],
 "work": [[0.004], [0.001], [0.009], [0.005], [0.002], [0.042], [0.018], [0.009], [0.007], [0.025], [0.043], [0.01], [0.005], [0.012], [0.01], [0.013], [0.0], [0.009], [0.0], [0.002], [0.012], [0.0], [0.005]]}

Sum of the work: 0.244 eV. Energy above the relaxed shape: 0.247 eV

CC(=O)O/C=N/C(=O)CCl:

{"atoms": ["C", "C", "O", "O", "C", "N", "C", "O", "C", "Cl", "H", "H", "H", "H", "H", "H"],
 "positions": [[3.069, 1.679, -0.069], [1.702, 1.44, 0.476], [1.104, 2.121, 1.255], [1.185, 0.272, -0.062], [-0.056, -0.093, 0.341], [-0.568, -1.121, -0.176], [-1.814, -1.515, 0.338], [-2.032, -1.7, 1.511], [-2.852, -1.799, -0.722], [-3.093, -0.531, -1.607], [3.493, 2.558, 0.402], [3.007, 1.821, -1.146], [3.693, 0.806, 0.113], [-0.514, 0.549, 1.088], [-3.786, -2.068, -0.244], [-2.504, -2.593, -1.377]],
 "displacements": [[0.0, 0.0, 0.0], [0.0, 0.0, 0.0], [0.0, 0.0, 0.0], [0.0, 0.0, 0.0], [0.0, 0.0, 0.0], [0.0, 0.0, 0.0], [0.0, 0.0, 0.0], [0.0, 0.0, 0.0], [0.0, 0.0, 0.0], [0.033, -0.173, 0.12], [0.0, 0.0, 0.0], [0.0, 0.0, 0.0], [0.0, 0.0, 0.0], [0.0, 0.0, 0.0], [0.0, 0.0, 0.0], [0.0, 0.0, 0.0]],
 "forces": [[0.02, -0.006, -0.016], [-0.031, -0.016, 0.029], [0.009, -0.007, -0.022], [0.027, 0.025, 0.003], [-0.004, 0.06, 0.028], [-0.008, 0.032, -0.038], [0.024, -0.629, 0.462], [0.085, 0.118, 0.046], [0.905, -5.114, 3.387], [-1.28, 6.549, -4.566], [0.005, 0.004, -0.005], [-0.004, -0.005, 0.014], [-0.009, 0.012, 0.0], [0.017, -0.025, -0.017], [0.163, -0.494, 0.322], [0.08, -0.502, 0.374]],
 "work": [[0.0], [0.0], [0.0], [0.0], [0.0], [0.0], [0.0], [0.0], [0.0], [0.862], [0.0], [0.0], [0.0], [0.0], [0.0], [0.0]]}

Sum of the work: 0.862 eV. Energy above the relaxed shape: 0.724 eV